**Geometry of C=C[C@@]1(NS(=O)(=O)[C@H]2CC[C@@](C=O)(SC)CC2)CCCOC1, C15H25NO4S2 (calculated, isolated molecules, Å, at the energy minimum)**

47
C=C[C@@]1(NS(=O)(=O)[C@H]2CC[C@@](C=O)(SC)CC2)CCCOC1 C15H25NO4S2
C -3.32 -3.63 0.42
C -2.25 -2.89 0.67
C -2.18 -1.38 0.63
N -1.59 -0.90 -0.66
S -0.14 -1.42 -1.25
O -0.39 -2.06 -2.51
O 0.56 -2.11 -0.21
C 0.73 0.09 -1.61
C 0.94 0.94 -0.36
C 1.72 2.20 -0.72
C 3.05 1.89 -1.39
C 3.81 3.13 -1.78
O 3.58 4.23 -1.34
S 4.25 1.04 -0.29
C 4.23 2.12 1.15
C 2.85 0.98 -2.61
C 2.06 -0.28 -2.27
C -3.55 -0.70 0.72
C -4.17 -0.86 2.10
C -3.18 -0.43 3.16
O -1.95 -1.13 3.03
C -1.33 -0.86 1.80
H -3.26 -4.71 0.43
H -4.29 -3.20 0.21
H -1.30 -3.38 0.87
H -2.27 -0.99 -1.41
H 0.09 0.62 -2.32
H 1.49 0.36 0.38
H -0.02 1.22 0.06
H 1.15 2.81 -1.43
H 1.88 2.83 0.16
H 4.64 2.96 -2.48
H 4.36 3.16 0.87
H 3.32 1.99 1.72
H 5.08 1.81 1.77
H 3.82 0.71 -3.04
H 2.31 1.56 -3.36
H 1.87 -0.85 -3.18
H 2.63 -0.91 -1.59
H -3.39 0.36 0.51
H -4.21 -1.08 -0.06
H -4.44 -1.90 2.27
H -5.08 -0.26 2.17
H -3.55 -0.64 4.16
H -2.99 0.65 3.08
H -0.36 -1.34 1.82
H -1.20 0.23 1.67

Rotational constants (GHz): 0.464, 0.128, 0.115